Bond strengths (calculated, gas phase, 298.15 K, some bonds left out, from a machine-learned potential, ±0.5 kcal/mol)

CS(=O)(=O)CCCCOS(C)(=O)=O:

| bond | radicals formed | bond dissociation enthalpy (kcal/mol) |
| --- | --- | --- |
| C-S | [CH3] + CS(=O)(=O)OCCCC[S](=O)=O | 72.0 |
| C-S | C[S](=O)=O + [CH2]CCCOS(C)(=O)=O | 74.3 |
| C-C | [CH2]S(C)(=O)=O + [CH2]CCOS(C)(=O)=O | 94.7 |
| C-C | [CH2]CS(C)(=O)=O + [CH2]COS(C)(=O)=O | 91.7 |
| C-C | [CH2]CCS(C)(=O)=O + [CH2]OS(C)(=O)=O | 92.9 |
| C-O | [CH2]CCCS(C)(=O)=O + CS([O])(=O)=O | 90.5 |
| O-S | CS(=O)(=O)CCCC[O] + C[S](=O)=O | 83.6 |
| C-S | CS(=O)(=O)CCCCO[S](=O)=O + [CH3] | 79.3 |
| C-H | [CH2]S(=O)(=O)CCCCOS(C)(=O)=O + [H] | 104.0 |
| C-H | CS(=O)(=O)[CH]CCCOS(C)(=O)=O + [H] | 100.1 |
| C-H | CS(=O)(=O)C[CH]CCOS(C)(=O)=O + [H] | 97.4 |
| C-H | CS(=O)(=O)CC[CH]COS(C)(=O)=O + [H] | 99.7 |
| C-H | CS(=O)(=O)CCC[CH]OS(C)(=O)=O + [H] | 99.5 |
| C-H | [CH2]S(=O)(=O)OCCCCS(C)(=O)=O + [H] | 104.7 |

CS(=O)(=O)OCCCCC=O:

| bond | radicals formed | bond dissociation enthalpy (kcal/mol) |
| --- | --- | --- |
| C-S | [CH3] + O=CCCCCO[S](=O)=O | 79.2 |
| O-S | C[S](=O)=O + [O]CCCCC=O | 82.7 |
| C-O | CS([O])(=O)=O + [CH2]CCCC=O | 90.2 |
| C-C | [CH2]OS(C)(=O)=O + [CH2]CCC=O | 92.3 |
| C-C | [CH2]COS(C)(=O)=O + [CH2]CC=O | 92.0 |
| C-C | [CH2]CCOS(C)(=O)=O + [CH2]C=O | 84.5 |
| C-C | [CH2]CCCOS(C)(=O)=O + [CH]=O | 85.5 |
| C-H | [CH2]S(=O)(=O)OCCCCC=O + [H] | 103.9 |
| C-H | CS(=O)(=O)O[CH]CCCC=O + [H] | 100.0 |
| C-H | CS(=O)(=O)OC[CH]CCC=O + [H] | 99.8 |
| C-H | CS(=O)(=O)OCC[CH]CC=O + [H] | 99.0 |
| C-H | CS(=O)(=O)OCCC[CH]C=O + [H] | 91.7 |
| C-H | CS(=O)(=O)OCCCC[C]=O + [H] | 90.2 |

CS(=O)(=O)OCCCCCl:

| bond | radicals formed | bond dissociation enthalpy (kcal/mol) |
| --- | --- | --- |
| C-S | [CH3] + O=[S](=O)OCCCCCl | 78.7 |
| O-S | C[S](=O)=O + [O]CCCCCl | 82.1 |
| C-O | CS([O])(=O)=O + [CH2]CCCCl | 89.2 |
| C-C | [CH2]OS(C)(=O)=O + [CH2]CCCl | 91.9 |
| C-C | [CH2]COS(C)(=O)=O + [CH2]CCl | 91.4 |
| C-C | [CH2]CCOS(C)(=O)=O + [CH2]Cl | 89.8 |
| C-Cl | [CH2]CCCOS(C)(=O)=O + [Cl] | 86.1 |
| C-H | [CH2]S(=O)(=O)OCCCCCl + [H] | 104.5 |
| C-H | CS(=O)(=O)O[CH]CCCCl + [H] | 99.3 |
| C-H | CS(=O)(=O)OC[CH]CCCl + [H] | 100.5 |
| C-H | CS(=O)(=O)OCC[CH]CCl + [H] | 98.8 |
| C-H | CS(=O)(=O)OCCC[CH]Cl + [H] | 97.5 |

CS(=O)(=O)OCCCCN:

| bond | radicals formed | bond dissociation enthalpy (kcal/mol) |
| --- | --- | --- |
| C-S | [CH3] + NCCCCO[S](=O)=O | 78.3 |
| O-S | C[S](=O)=O + NCCCC[O] | 82.4 |
| C-O | CS([O])(=O)=O + [CH2]CCCN | 89.9 |
| C-C | [CH2]OS(C)(=O)=O + [CH2]CCN | 91.9 |
| C-C | [CH2]COS(C)(=O)=O + [CH2]CN | 91.9 |
| C-C | [CH2]CCOS(C)(=O)=O + [CH2]N | 83.4 |
| C-N | [CH2]CCCOS(C)(=O)=O + [NH2] | 86.8 |
| C-H | [CH2]S(=O)(=O)OCCCCN + [H] | 105.2 |
| C-H | CS(=O)(=O)O[CH]CCCN + [H] | 99.9 |
| C-H | CS(=O)(=O)OC[CH]CCN + [H] | 99.0 |
| C-H | CS(=O)(=O)OCC[CH]CN + [H] | 99.3 |
| C-H | CS(=O)(=O)OCCC[CH]N + [H] | 91.9 |
| N-H | CS(=O)(=O)OCCCC[NH] + [H] | 99.8 |

CSCCCCC#N:

| bond | radicals formed | bond dissociation enthalpy (kcal/mol) |
| --- | --- | --- |
| C-S | [CH3] + N#CCCCC[S] | 73.6 |
| C-S | C[S] + [CH2]CCCC#N | 73.0 |
| C-C | [CH2]SC + [CH2]CCC#N | 82.3 |
| C-C | [CH2]CSC + [CH2]CC#N | 90.2 |
| C-C | [CH2]CCSC + [CH2]C#N | 83.8 |
| C-C | [CH2]CCCSC + [C]#N | 121.9 |
| C-H | [CH2]SCCCCC#N + [H] | 93.5 |
| C-H | CS[CH]CCCC#N + [H] | 92.2 |
| C-H | CSC[CH]CCC#N + [H] | 97.9 |
| C-H | CSCC[CH]CC#N + [H] | 99.1 |
| C-H | CSCCC[CH]C#N + [H] | 93.6 |

CSCCCCC(=O)OO:

| bond | radicals formed | bond dissociation enthalpy (kcal/mol) |
| --- | --- | --- |
| C-S | [CH3] + O=C(CCCC[S])OO | 73.4 |
| C-S | C[S] + [CH2]CCCC(=O)OO | 72.7 |
| C-C | [CH2]SC + [CH2]CCC(=O)OO | 82.1 |
| C-C | [CH2]CSC + [CH2]CC(=O)OO | 89.1 |
| C-C | [CH2]CCSC + [CH2]C(=O)OO | 86.5 |
| C-O | CSCCCC[C]=O + [O]O | 82.4 |
| O-O | CSCCCCC([O])=O + [OH] | 45.6 |
| C-H | [CH2]SCCCCC(=O)OO + [H] | 93.6 |
| C-H | CS[CH]CCCC(=O)OO + [H] | 92.1 |
| C-H | CSC[CH]CCC(=O)OO + [H] | 97.3 |
| C-H | CSCC[CH]CC(=O)OO + [H] | 99.4 |
| C-H | CSCCC[CH]C(=O)OO + [H] | 92.3 |
| O-H | CSCCCCC(=O)O[O] + [H] | 96.7 |